A distorted molecule: computed forces (eV/Å, ±0.009) and positions (Å); atoms in the order of the SMILES, hydrogens last

# C#CCC(=O)C[C@H](O)CCO

Energy above the relaxed shape: 0.321 eV

C1: force (0.259, 0.929, -0.290); at (1.174, 1.114, -3.854)
C2: force (0.079, -0.093, 0.115); at (0.953, 0.025, -3.391)
C3: force (-0.848, 1.485, 0.846); at (0.670, -1.287, -2.818)
C4: force (-0.614, -0.168, 0.460); at (0.003, -1.244, -1.436)
O5: force (0.783, 0.843, -0.439); at (-0.715, -2.172, -1.072)
C6: force (-0.728, -1.699, -0.384); at (0.256, -0.021, -0.545)
C7: force (0.677, -0.383, 1.296); at (-0.230, -0.250, 0.861)
O8: force (-0.330, -1.765, -1.390); at (-1.623, -0.471, 0.959)
C9: force (1.168, 2.157, -0.234); at (0.087, 0.925, 1.733)
C10: force (0.858, -0.886, 1.414); at (-0.338, 0.814, 3.169)
O11: force (0.027, 0.700, 0.703); at (-1.723, 0.880, 3.354)
H12: force (-0.227, -0.836, 0.275); at (1.402, 2.102, -4.243)
H13: force (-0.911, -0.800, -0.855); at (0.027, -1.825, -3.450)
H14: force (1.482, -0.816, 0.182); at (1.544, -1.853, -2.718)
H15: force (0.819, 0.300, 0.041); at (1.302, 0.186, -0.575)
H16: force (-0.306, 0.675, -0.375); at (-0.264, 0.805, -0.981)
H17: force (-0.343, 0.154, -0.550); at (0.318, -1.100, 1.333)
H18: force (0.098, 1.475, 0.917); at (-1.772, -1.317, 0.435)
H19: force (-0.962, -0.412, 0.034); at (1.196, 1.138, 1.700)
H20: force (0.068, -0.477, -0.019); at (-0.375, 1.852, 1.333)
H21: force (-0.329, 0.544, -0.278); at (0.069, -0.154, 3.580)
H22: force (-0.332, -0.360, -0.810); at (0.112, 1.593, 3.831)
H23: force (-0.385, -0.565, -0.657); at (-2.116, 0.323, 2.701)

Bond to hydrogen, length, relaxed length, force on H away from its neighbour:
C1–H12 1.086 1.061 -0.907
C3–H13 1.050 1.088 1.483
C3–H14 1.046 1.093 1.697
C6–H15 1.067 1.093 0.860
C6–H16 1.069 1.094 0.823
C7–H17 1.116 1.097 -0.518
O8–H18 1.006 0.964 -1.732
C9–H19 1.130 1.092 -1.023
C9–H20 1.110 1.093 -0.420
C10–H21 1.128 1.097 -0.687
C10–H22 1.117 1.089 -0.865
O11–H23 0.944 0.962 0.948